Computed reaction energies (isolated molecules, 298.15 K, ±0.6 kcal/mol)

reaction                                               reaction enthalpy (kcal/mol)  Gibbs energy of reaction (kcal/mol)  log10 K
C=CC(SC)SC=CF + C=CC=C = C=CC(SC)SC1CC=CCC1F           -42.6                         -27.5                                20.1
C=CC(SC)SC=CF + ClCl = C=CC(SC=CF)SCCl + Cl            -27.1                         -26.3                                19.3
C=CC(SC)SC=CF + BrBr = CSC(SC=CF)C(Br)CBr              -27.4                         -15.4                                11.3
C=CC(SC)SC=CF + O = CSC(CCO)SC=CF                      -10.2                         1.6                                  -1.2
C=CC(SC)SC=CF + ClCl = C=CC(Cl)(SC)SC=CF + Cl          -27.2                         -26.1                                19.2
C=CC(SC)SC=CF + OO = C=CC(SC=CF)S(C)=O + O             -50.8                         -49.4                                36.2
C=CC(SC)SC=CF + C=CC=C = CSC(SC=CF)C1CC=CCC1           -40.3                         -25.1                                18.4
C=CC(SC)SC=CF + [H][H] = C=CC(SC)SCCF                  -29.8                         -21.0                                15.4
C=C(C)CC(C=O)=NC + ClCl = C=C(C)CC(C=O)=NCCl + Cl      -27.2                         -26.4                                19.3
C=C(C)CC(C=O)=NC + CN = C=C(C)CC(C=NC)=NC + O          -6.4                          -5.0                                 3.7
C=C(C)CC(C=O)=NC + [H][H] = CN=C(C=O)CC(C)C            -28.4                         -19.4                                14.2
C=C(C)CC(C=O)=NC + C = C=CC + CCC(C=O)=NC              10.7                          7.9                                  -5.8
C=C(C)CC(C=O)=NC + Br = CN=C(C=O)CC(C)(C)Br            -13.7                         -1.9                                 1.4
C=C(C)CC(C=O)=NC + ClCl = C=C(CCl)CC(C=O)=NC + Cl      -27.7                         -26.8                                19.6
C=C(C)CC(C=O)=NC + [H][H] = C=C(C)CC(C=O)NC            -18.6                         -9.8                                 7.2
CCC(=N)O + ClCl = CC(Cl)C(=N)O + Cl                    -29.0                         -28.2                                20.6
CCC(=N)O + C = CC + CC(=N)O                            1.9                           1.2                                  -0.9
CCC(=N)O + ClCl = N=C(O)CCCl + Cl                      -27.9                         -27.3                                20.0
CCC(=N)O + C = CCC + N=CO                              8.0                           6.8                                  -5.0
CCC(=N)O + [H][H] = CCC(N)O                            -12.5                         -3.9                                 2.8
O=C1CC(C(=O)O)CN1 + C = CC1CNC(=O)C1 + O=CO            7.7                           5.9                                  -4.3
O=C1CC(C(=O)O)CN1 + CO = COC(=O)C1CNC(=O)C1 + O        -5.2                          -4.0                                 2.9
O=C1CC(C(=O)O)CN1 + ClCl = O=C1CC(C(=O)O)C(Cl)N1 + Cl  -32.0                         -31.3                                22.9
O=C1CC(C(=O)O)CN1 = O=C1CCCN1 + O=C=O                  -6.8                          -17.3                                12.7
O=C1CC(C(=O)O)CN1 + ClCl = O=C1NCC(C(=O)O)C1Cl + Cl    -25.8                         -25.1                                18.4
O=C1CC(C(=O)O)CN1 + CN = CNC(=O)C1CNC(=O)C1 + O        -6.7                          -6.4                                 4.7
CC(C)(O)CO + C = CC(C)O + CCO                          8.2                           5.7                                  -4.1
CC(C)(O)CO = CC(C)=CO + O                              10.5                          -1.6                                 1.1
CC(C)(O)CO + ClCl = CC(C)(O)C(O)Cl + Cl                -35.0                         -34.0                                24.9
CC(C)(O)CO = C=C(C)CO + O                              15.1                          3.3                                  -2.4
CC(C)(O)CO + ClCl = CC(O)(CO)CCl + Cl                  -29.5                         -28.6                                21.0
CC(C)(O)CO + C = CC + CC(O)CO                          6.9                           5.6                                  -4.1
CC(C)(O)CO = CC(C)(O)C=O + [H][H]                      17.7                          8.9                                  -6.6
OCN1CSCC1Br + ClCl = OCN1C(Br)CSC1Cl + Cl              -30.3                         -29.6                                21.7
OCN1CSCC1Br + OO = O=S1CC(Br)N(CO)C1 + O               -51.8                         -49.5                                36.3
OCN1CSCC1Br = O=CN1CSCC1Br + [H][H]                    8.5                           -0.7                                 0.5
OCN1CSCC1Br = OCN1C=CSC1 + Br                          19.3                          8.4                                  -6.1
OCN1CSCC1Br + N = NC1CSCN1CO + Br                      4.3                           5.4                                  -4.0
OCN1CSCC1Br + ClCl = OC(Cl)N1CSCC1Br + Cl              -30.9                         -30.0                                22.0
OCN1CSCC1Br + Cl = OCN1CSCC1Cl + Br                    2.7                           2.8                                  -2.0